Calculated bond lengths and angles (gas phase, atoms numbered as in the SMILES, hydrogens last)

**CC[C@@H](Br)CN(C)C**

bond: length (Å)
C1-C2: 1.520
C2-C3: 1.514
C3-Br4: 1.962
C3-C5: 1.522
C5-N6: 1.455
N6-C7: 1.453
N6-C8: 1.453

angle: value (degrees)
C1-C2-C3: 113.9
C2-C3-Br4: 110.4
C2-C3-C5: 113.6
Br4-C3-C5: 106.6
C3-C5-N6: 112.4
C5-N6-C7: 109.6
C5-N6-C8: 111.5
C7-N6-C8: 109.8

**C[Si](C)(C)[C@@H]1CC[C@@H](CN[C@H]2CNNC[C@@H]3C[C@@H](S)CO[C@@H]32)N1**

bond: length (Å)
C1-Si2: 1.871
Si2-C3: 1.871
Si2-C4: 1.867
Si2-C5: 1.884
C5-C6: 1.550
C6-C7: 1.525
C7-C8: 1.529
C8-C9: 1.530
C9-N10: 1.454
N10-C11: 1.461
C11-C12: 1.532
C12-N13: 1.459
N13-N14: 1.422
N14-C15: 1.462
C15-C16: 1.529
C16-C17: 1.533
C17-C18: 1.523
C18-S19: 1.815
C18-C20: 1.519
C20-O21: 1.413
O21-C22: 1.435
C8-N23: 1.471
N23-C5: 1.501
C22-C11: 1.538
C22-C16: 1.527

angle: value (degrees)
C1-Si2-C3: 109.6
C1-Si2-C4: 110.8
C1-Si2-C5: 108.6
C3-Si2-C4: 109.6
C3-Si2-C5: 109.1
C4-Si2-C5: 109.1
Si2-C5-C6: 114.2
Si2-C5-N23: 109.7
C6-C5-N23: 106.5
C5-C6-C7: 104.0
C6-C7-C8: 102.7
C7-C8-C9: 112.1
C7-C8-N23: 104.7
C9-C8-N23: 113.6

**C[Si](C)(C)[C@@H]1CC[C@H](CN[C@@H]2CNNC[C@@H]3C[C@@H](S)CO[C@@H]32)N1**

bond: length (Å)
C1-Si2: 1.869
Si2-C3: 1.875
Si2-C4: 1.865
Si2-C5: 1.883
C5-C6: 1.537
C6-C7: 1.532
C7-C8: 1.553
C8-C9: 1.524
C9-N10: 1.454
N10-C11: 1.453
C11-C12: 1.535
C12-N13: 1.460
N13-N14: 1.427
N14-C15: 1.461
C15-C16: 1.526
C16-C17: 1.535
C17-C18: 1.524
C18-S19: 1.811
C18-C20: 1.523
C20-O21: 1.416
O21-C22: 1.426
C8-N23: 1.474
N23-C5: 1.473
C22-C11: 1.522
C22-C16: 1.531

angle: value (degrees)
C1-Si2-C3: 109.4
C1-Si2-C4: 110.4
C1-Si2-C5: 109.0
C3-Si2-C4: 109.8
C3-Si2-C5: 108.4
C4-Si2-C5: 109.8
Si2-C5-C6: 115.7
Si2-C5-N23: 111.3
C6-C5-N23: 104.7
C5-C6-C7: 102.6
C6-C7-C8: 104.8
C7-C8-C9: 113.8
C7-C8-N23: 107.1
C9-C8-N23: 109.8

**COC(=O)[C@@]12CSCC[C@@H]1C[C@@H]1OC[C@H]12**

bond: length (Å)
C1-O2: 1.432
O2-C3: 1.342
C3=O4: 1.205
C3-C5: 1.520
C5-C6: 1.524
C6-S7: 1.806
S7-C8: 1.828
C8-C9: 1.522
C9-C10: 1.521
C10-C11: 1.574
C11-C12: 1.507
C12-O13: 1.461
O13-C14: 1.467
C14-C15: 1.540
C10-C5: 1.597
C15-C12: 1.491
C15-C5: 1.528

angle: value (degrees)
C1-O2-C3: 114.4
O2-C3-O4: 123.0
O2-C3-C5: 110.8
O4-C3-C5: 126.1
C3-C5-C6: 110.3
C3-C5-C10: 110.7
C3-C5-C15: 111.2
C6-C5-C10: 111.9
C6-C5-C15: 113.2
C10-C5-C15: 99.0
C5-C6-S7: 112.5
C6-S7-C8: 99.9
S7-C8-C9: 112.8
C8-C9-C10: 112.2

**COC(=O)[C@@]12CSCC[C@@H]1C[C@H]1OC[C@@H]12**

bond: length (Å)
C1-O2: 1.432
O2-C3: 1.342
C3=O4: 1.205
C3-C5: 1.519
C5-C6: 1.526
C6-S7: 1.810
S7-C8: 1.824
C8-C9: 1.521
C9-C10: 1.525
C10-C11: 1.581
C11-C12: 1.507
C12-O13: 1.460
O13-C14: 1.468
C14-C15: 1.540
C10-C5: 1.596
C15-C12: 1.490
C15-C5: 1.527

angle: value (degrees)
C1-O2-C3: 114.4
O2-C3-O4: 123.2
O2-C3-C5: 110.5
O4-C3-C5: 126.2
C3-C5-C6: 109.0
C3-C5-C10: 111.1
C3-C5-C15: 111.4
C6-C5-C10: 112.5
C6-C5-C15: 113.9
C10-C5-C15: 98.6
C5-C6-S7: 112.2
C6-S7-C8: 99.8
S7-C8-C9: 112.2
C8-C9-C10: 111.7

**COC(=O)[C@@]12CSCC[C@H]1C[C@@H]1OC[C@H]12**

bond: length (Å)
C1-O2: 1.432
O2-C3: 1.342
C3=O4: 1.205
C3-C5: 1.519
C5-C6: 1.522
C6-S7: 1.814
S7-C8: 1.814
C8-C9: 1.527
C9-C10: 1.518
C10-C11: 1.575
C11-C12: 1.518
C12-O13: 1.465
O13-C14: 1.467
C14-C15: 1.541
C10-C5: 1.580
C15-C12: 1.497
C15-C5: 1.531

angle: value (degrees)
C1-O2-C3: 114.4
O2-C3-O4: 123.0
O2-C3-C5: 110.7
O4-C3-C5: 126.2
C3-C5-C6: 109.7
C3-C5-C10: 113.6
C3-C5-C15: 110.2
C6-C5-C10: 108.5
C6-C5-C15: 119.1
C10-C5-C15: 95.1
C5-C6-S7: 109.9
C6-S7-C8: 99.6
S7-C8-C9: 114.3
C8-C9-C10: 109.7